Arch cut from silicon carbide, C19H60Si18, heated, 1.5 ps at each temperature, calculated:

temperature (K)  bonds left from before heating  pieces  outcome
300              100%                            1       holds its shape
700              100%                            1       holds its shape
1100             100%                            1       holds its shape
1600             100%                            1       holds its shape
2200             100%                            1       bends but holds